**Conformers (computed, isolated molecules, atoms numbered as in the SMILES, hydrogens last, ±0.1 kcal/mol)**

CN[C@@H]1CC[C@H]2[C@@H]1C[C@H]1[C@@H]2[C@H](NC)CC[C@@H]1C(=O)Nc1ncco1

conformer: shape | ΔE (kcal/mol)
1: C1-N2-C3-C4 -177°; C10-C11-N12-C13 75°; C15-C16-C17-O18 -49°; C16-C17-N19-C20 7°; C17-N19-C20-N21 127°; C8 on C9 equatorial; C6 on C10 axial; N12 on C11 axial; C17 on C16 equatorial | 0.00
2: C1-N2-C3-C4 -177°; C10-C11-N12-C13 177°; C15-C16-C17-O18 -57°; C16-C17-N19-C20 176°; C17-N19-C20-N21 -173°; C8 on C9 equatorial; C6 on C10 axial; N12 on C11 axial; C17 on C16 equatorial | 1.38
3: C1-N2-C3-C4 -178°; C10-C11-N12-C13 162°; C15-C16-C17-O18 -94°; C16-C17-N19-C20 3°; C17-N19-C20-N21 -1° | 3.12
4: C1-N2-C3-C4 -67°; C10-C11-N12-C13 169°; C15-C16-C17-O18 47°; C16-C17-N19-C20 176°; C17-N19-C20-N21 -159°; C8 on C9 axial; C6 on C10 equatorial; N12 on C11 equatorial; C17 on C16 axial | 3.44
5: C1-N2-C3-C4 -172°; C10-C11-N12-C13 170°; C15-C16-C17-O18 106°; C16-C17-N19-C20 -177°; C17-N19-C20-N21 164° | 5.63

N#C/C=C\C(=O)Cc1ccc(C(F)(F)F)cc1

1: C3-C4-C5-O6 -163°; C4-C5-C7-C8 71°; C5-C7-C8-C9 51°; C10-C11-C12-F13 152° | 0.00
2: C3-C4-C5-O6 -164°; C4-C5-C7-C8 73°; C5-C7-C8-C9 52°; C10-C11-C12-F13 56° | 0.00
3: C3-C4-C5-O6 -163°; C4-C5-C7-C8 75°; C5-C7-C8-C9 56°; C10-C11-C12-F13 -129° | 0.06
4: C3-C4-C5-O6 -179°; C4-C5-C7-C8 180°; C5-C7-C8-C9 89°; C10-C11-C12-F13 31° | 1.12

O=[N+]([O-])CCCC1CCC1

1: O1-N2-C4-C5 61°; N2-C4-C5-C6 61°; C4-C5-C6-C7 -178°; C5-C6-C7-C8 67° | 0.00
2: O1-N2-C4-C5 118°; N2-C4-C5-C6 -62°; C4-C5-C6-C7 -178°; C5-C6-C7-C8 67° | 0.05
3: O1-N2-C4-C5 -67°; N2-C4-C5-C6 -58°; C4-C5-C6-C7 -61°; C5-C6-C7-C8 -62° | 0.11
4: O1-N2-C4-C5 -87°; N2-C4-C5-C6 179°; C4-C5-C6-C7 179°; C5-C6-C7-C8 -172° | 0.49
5: O1-N2-C4-C5 -120°; N2-C4-C5-C6 62°; C4-C5-C6-C7 71°; C5-C6-C7-C8 -179° | 0.49

CON1CCC(F)CC1

1: C1-O2-N3-C4 121°; O2 on N3 equatorial; F7 on C6 axial | 0.00
2: C1-O2-N3-C4 121°; O2 on N3 axial; F7 on C6 axial | 0.59
3: C1-O2-N3-C4 -60°; O2 on N3 equatorial; F7 on C6 axial | 5.07
4: C1-O2-N3-C4 61°; O2 on N3 equatorial; F7 on C6 equatorial | 5.88
5: C1-O2-N3-C4 133° | 6.87